Tautomers (computed, isolated molecules, 298.15 K, machine-learned potential, ±2 kJ/mol)

| tautomer A | tautomer B | ΔH (A to B) (kJ/mol) | ΔG (A to B) (kJ/mol) |
| --- | --- | --- | --- |
| [O-][N+](O)=C=Cc1ccc(C(F)(F)F)cc1 | O=[N+]([O-])C=Cc1ccc(C(F)(F)F)cc1 | -156.6 | -153.5 |
| [O-][N+](O)=C=Cc1ccc(Cl)cc1 | O=[N+]([O-])C=Cc1ccc(Cl)cc1 | -171.9 | -168.8 |